Computed bonds broken and formed (isolated molecules, 298.15 K, bond dissociation enthalpies in kJ/mol, machine-learned potential, ±2 kJ/mol)

CC(=O)Nc1cc(O)on1 + hydrogen peroxide (OO) → Oc1cc(O)on1 + CC(=O)NO
Broken: C-N in CC(=O)Nc1cc(O)on1 483, O-O in hydrogen peroxide (OO) 210
Formed: C-O in Oc1cc(O)on1 491, N-O in CC(=O)NO 294
ΔH = 693 - 785 = -92 kJ/mol